Conformers, calculated (isolated molecules, atoms numbered as in the SMILES, hydrogens last, ±0.1 kcal/mol)

C#Cc1ccc(C(=O)OC)o1:

conformer: shape | relative energy (kcal/mol)
1: C5-C6-C7-O8 0°; C6-C7-O9-C10 180° | 0.00
2: C5-C6-C7-O8 180°; C6-C7-O9-C10 -180° | 0.26

O=C(CF)OCc1ccc(F)cc1:

1: O1-C2-C3-F4 3°; O1-C2-O5-C6 3°; C2-O5-C6-C7 85°; O5-C6-C7-C8 -94° | 0.00
2: O1-C2-C3-F4 179°; O1-C2-O5-C6 3°; C2-O5-C6-C7 83°; O5-C6-C7-C8 77° | 0.18
3: O1-C2-C3-F4 -1°; O1-C2-O5-C6 -1°; C2-O5-C6-C7 -180°; O5-C6-C7-C8 -89° | 0.91
4: O1-C2-C3-F4 -172°; O1-C2-O5-C6 1°; C2-O5-C6-C7 -178°; O5-C6-C7-C8 142° | 1.21
5: O1-C2-C3-F4 -144°; O1-C2-O5-C6 -165°; C2-O5-C6-C7 57°; O5-C6-C7-C8 -132° | 7.53

CN(C)/C=C/[C@@H](C=O)OC(F)(F)F:

1: C1-N2-C4-C5 -153°; C4-C5-C6-C7 115°; C5-C6-C7-O8 -97°; C5-C6-O9-C10 159°; C6-O9-C10-F11 176° | 0.00
2: C1-N2-C4-C5 7°; C4-C5-C6-C7 -106°; C5-C6-C7-O8 -89°; C5-C6-O9-C10 159°; C6-O9-C10-F11 177° | 0.17
3: C1-N2-C4-C5 8°; C4-C5-C6-C7 135°; C5-C6-C7-O8 -24°; C5-C6-O9-C10 105°; C6-O9-C10-F11 -56° | 0.57
4: C1-N2-C4-C5 -8°; C4-C5-C6-C7 133°; C5-C6-C7-O8 -21°; C5-C6-O9-C10 105°; C6-O9-C10-F11 -177° | 0.61
5: C1-N2-C4-C5 -151°; C4-C5-C6-C7 124°; C5-C6-C7-O8 115°; C5-C6-O9-C10 104°; C6-O9-C10-F11 -57° | 1.02

C#C[C@@H]1C=CCC[C@@H]1F:

1: differs in other angles | 0.00
2: differs in other angles | 0.36

CC(C)(CB(O)O[Si](C)(C)C)c1nnc(O)[nH]1:

1: C1-C2-C4-B5 -73°; C2-C4-B5-O6 53°; C4-B5-O6-H26 179°; C4-B5-O7-Si8 48°; B5-O7-Si8-C9 86° | 0.00
2: C1-C2-C4-B5 -168°; C2-C4-B5-O6 -67°; C4-B5-O6-H26 3°; C4-B5-O7-Si8 -3°; B5-O7-Si8-C9 31°; hydrogen bond O6-H···N13 1.87 Å | 0.95
3: C1-C2-C4-B5 161°; C2-C4-B5-O6 68°; C4-B5-O6-H26 179°; C4-B5-O7-Si8 13°; B5-O7-Si8-C9 -9° | 1.04
4: C1-C2-C4-B5 -166°; C2-C4-B5-O6 -51°; C4-B5-O6-H26 -179°; C4-B5-O7-Si8 -119°; B5-O7-Si8-C9 -33° | 1.27
5: C1-C2-C4-B5 163°; C2-C4-B5-O6 -128°; C4-B5-O6-H26 -177°; C4-B5-O7-Si8 -148°; B5-O7-Si8-C9 176° | 2.84

OCCC=C=Cc1ccc(C(F)(F)F)cc1:

1: H17-O1-C2-C3 76°; O1-C2-C3-C4 -67°; C2-C3-C4-C5 -5°; C5-C6-C7-C8 3°; C9-C10-C11-F12 -151° | 0.00
2: H17-O1-C2-C3 52°; O1-C2-C3-C4 -64°; C2-C3-C4-C5 110°; C5-C6-C7-C8 0°; C9-C10-C11-F12 155° | 0.56
3: H17-O1-C2-C3 63°; O1-C2-C3-C4 61°; C2-C3-C4-C5 -106°; C5-C6-C7-C8 -4°; C9-C10-C11-F12 86° | 0.65
4: H17-O1-C2-C3 174°; O1-C2-C3-C4 -62°; C2-C3-C4-C5 -120°; C5-C6-C7-C8 -1°; C9-C10-C11-F12 146° | 1.12
5: H17-O1-C2-C3 71°; O1-C2-C3-C4 60°; C2-C3-C4-C5 121°; C5-C6-C7-C8 -3°; C9-C10-C11-F12 29° | 1.47